Reaction energies (calculated, gas phase, 298.15 K, machine-learned potential, ±0.6 kcal/mol)

reaction: type | heat of reaction (kcal/mol)
CC(C)c1cocc1F + chlorine, ClCl -> CC(C)c1c(F)coc1Cl + hydrogen chloride, Cl: chlorination of the aromatic ring | -27.2
CC(C)c1cocc1F + nitric acid, O[N+](=O)[O-] -> CC(C)c1c(F)coc1[N+](=O)[O-] + water, O: nitration of the aromatic ring with nitric acid | -25.1
CC(C)c1cocc1F + chlorine, ClCl -> CC(C)(Cl)c1cocc1F + hydrogen chloride, Cl: chlorination of a saturated carbon | -31.7
CC(C)c1cocc1F + methane, C -> ethane, CC + CCc1cocc1F: exchange of groups with methane | 4.0
CC(C)c1cocc1F + nitric acid, O[N+](=O)[O-] -> CC(C)c1coc([N+](=O)[O-])c1F + water, O: nitration of the aromatic ring with nitric acid | -23.3
CC(C)c1cocc1F + chlorine, ClCl -> CC(C)c1coc(Cl)c1F + hydrogen chloride, Cl: chlorination of the aromatic ring | -25.6
CC(C)c1cocc1F + chlorine, ClCl -> CC(CCl)c1cocc1F + hydrogen chloride, Cl: chlorination of a saturated carbon | -28.5